Geometry and vibrations, computed (isolated molecules, Å, at the energy minimum)

**O[C@H](C1OCCCO1)[C@@]12NCCC[C@H]1CCN2, C12H22N2O3**

39
O[C@H](C1OCCCO1)[C@@]12NCCC[C@H]1CCN2
H -2.16 -0.85 -3.55
C -2.67 -0.05 -1.58
C 2.42 -1.86 2.36
C 3.57 -1.74 1.38
H 1.21 0.26 1.63
C -2.07 1.04 -0.72
C 3.37 -0.49 0.53
H -2.10 0.91 -3.41
H 2.43 -2.81 2.88
O -1.24 -0.81 1.33
N -0.24 1.89 0.48
H 2.46 -1.05 3.09
C -1.45 2.13 1.32
H -3.72 0.13 -1.79
O 1.18 -1.79 1.65
H -2.02 1.93 -1.35
H 4.08 -0.44 -0.29
N 0.12 0.87 -1.67
H 4.52 -1.69 1.91
C -0.59 0.78 -0.41
H -2.60 -1.02 -1.09
H 3.47 0.41 1.15
C 1.09 -0.58 0.94
H -0.88 -1.54 1.84
H -1.57 3.20 1.47
O 2.07 -0.51 -0.06
H -3.47 2.20 0.46
C -0.36 -0.10 -2.66
H -0.32 -1.37 -0.43
H -1.30 1.67 2.30
C -1.87 -0.03 -2.89
H -3.06 0.65 1.19
H -0.11 2.69 -0.14
C -2.67 1.48 0.61
H -0.09 -1.13 -2.39
H 0.16 0.11 -3.60
H 3.59 -2.62 0.73
H 1.11 0.70 -1.51
C -0.29 -0.56 0.30

Harmonic vibrations (cm^-1): 34, 61, 105, 132, 135, 166, 211, 221, 264, 279, 301, 312, 337, 357, 386, 422, 450, 462, 477, 486, 522, 533, 571, 577, 634, 665, 690, 773, 815, 856, 859, 870, 883, 899, 911, 918, 945, 953, 962, 974, 994, 1018, 1030, 1044, 1057, 1093, 1102, 1112, 1118, 1138, 1143, 1156, 1170, 1181, 1184, 1198, 1209, 1248, 1253, 1268, 1273, 1275, 1295, 1304, 1308, 1318, 1343, 1347, 1357, 1365, 1375, 1379, 1381, 1391, 1408, 1415, 1418, 1432, 1448, 1463, 1476, 1490, 1499, 1504, 1506, 1509, 1517, 1519, 1527, 2976, 2993, 2999, 3004, 3016, 3033, 3037, 3050, 3053, 3064, 3073, 3075, 3078, 3089, 3106, 3111, 3119, 3122, 3142, 3503, 3529, 3790
Zero-point energy: 9.542 eV
Entropy at 298.15 K (vibrations below 60 cm^-1 counted as 60): 499.6 J/(mol K)
Rotational constants (GHz): 0.841, 0.346, 0.306

**O[C@H](/C=C/c1ccc(CNc2ncncn2)cc1)c1ccn[nH]1, C16H16N6O**

39
O[C@H](/C=C/c1ccc(CNc2ncncn2)cc1)c1ccn[nH]1
H 3.20 3.55 -0.52
N -2.54 -3.41 -1.22
C -4.29 -3.03 -4.18
C -3.47 -2.98 -2.10
H 1.67 -1.31 1.66
C 1.58 1.18 0.77
H 5.50 2.26 0.46
C 0.54 0.16 0.59
N 3.43 3.11 2.78
H -0.02 -3.09 1.41
C 2.68 3.41 0.44
H 6.30 1.90 3.07
C 5.37 2.29 2.70
O 2.03 4.63 0.81
C -1.40 -1.86 0.32
H -2.55 -0.39 -0.72
C -0.67 0.41 -0.08
C 4.96 2.48 1.36
H 2.70 5.33 0.82
C -2.43 -2.95 0.15
C -1.62 -0.59 -0.21
N -4.43 -2.15 -1.67
H -4.23 -3.38 -5.20
N 4.43 2.68 3.56
C 1.58 2.41 0.25
H -6.11 -1.16 -2.31
C 0.75 -1.11 1.13
H 2.43 0.88 1.38
H 2.60 3.49 3.20
H -2.17 -3.80 0.78
H -1.79 -3.95 -1.63
H 0.77 2.76 -0.38
N -3.35 -3.45 -3.36
H -0.87 1.39 -0.48
C -0.21 -2.11 0.99
C -5.31 -1.82 -2.61
H -3.41 -2.60 0.45
N -5.31 -2.21 -3.88
C 3.69 3.02 1.46

Harmonic vibrations (cm^-1): 5, 13, 29, 31, 42, 44, 62, 91, 115, 132, 170, 188, 206, 227, 277, 290, 341, 348, 368, 386, 413, 428, 460, 484, 530, 533, 557, 575, 597, 610, 627, 650, 682, 706, 719, 728, 770, 796, 805, 834, 850, 854, 860, 869, 891, 894, 936, 967, 986, 991, 992, 998, 1001, 1009, 1038, 1048, 1051, 1055, 1066, 1118, 1129, 1131, 1168, 1185, 1203, 1226, 1236, 1241, 1242, 1257, 1284, 1310, 1316, 1326, 1329, 1354, 1363, 1376, 1386, 1401, 1403, 1426, 1450, 1453, 1464, 1485, 1503, 1553, 1580, 1610, 1611, 1618, 1635, 1662, 1709, 3010, 3067, 3133, 3147, 3167, 3172, 3179, 3182, 3184, 3185, 3196, 3253, 3270, 3634, 3672, 3820
Zero-point energy: 8.445 eV
Entropy at 298.15 K (vibrations below 60 cm^-1 counted as 60): 618.5 J/(mol K)
Rotational constants (GHz): 0.723, 0.080, 0.076

**O[C@H](C[C@H](F)[C@H]1CCNC1)[C@H]1Cc2c1cnc1cncnc21, C16H19FN4O**

41
O[C@H](C[C@H](F)[C@H]1CCNC1)[C@H]1Cc2c1cnc1cncnc21
F 0.26 3.02 -0.97
C -0.34 1.12 -3.04
H -3.78 -0.10 5.88
H 0.90 2.81 -3.45
C -0.60 -0.48 2.75
N -3.80 -1.94 4.94
C -2.12 -2.22 3.25
H -0.94 1.12 -2.13
H -0.93 1.59 -3.83
H 2.71 1.52 -4.22
C 1.20 -0.05 -4.32
C 0.35 0.66 2.43
H 1.91 1.87 0.49
C -0.07 -1.32 1.81
N 0.07 -0.24 -3.41
C -1.68 -0.90 3.54
H 0.87 0.36 -5.29
H 2.71 0.84 -0.67
C -3.22 -2.68 4.02
H 1.02 0.94 3.23
H -3.59 -3.68 3.84
N -1.59 -3.05 2.31
C 0.99 1.88 -2.89
H -0.17 -3.28 0.84
C 0.95 -0.31 1.34
C -0.57 -2.62 1.59
H 1.99 -0.59 1.51
H 2.18 3.02 -1.54
H 2.64 0.45 -2.82
O 1.00 -1.00 -0.90
C 1.75 1.28 -0.42
H -0.13 1.55 2.02
H 0.65 -0.84 -1.80
C 1.36 2.30 -1.47
C 2.04 0.97 -3.57
H -0.69 -0.76 -3.83
C 0.78 0.14 -0.10
C -3.29 -0.70 5.12
H -0.26 0.49 -0.21
N -2.28 -0.14 4.49
H 1.72 -0.99 -4.50

Harmonic vibrations (cm^-1): 22, 28, 47, 75, 78, 120, 122, 137, 166, 196, 207, 221, 248, 278, 306, 334, 366, 408, 410, 436, 452, 469, 490, 513, 542, 548, 579, 584, 625, 648, 681, 714, 722, 774, 815, 818, 822, 859, 880, 892, 895, 920, 928, 940, 953, 958, 960, 970, 1013, 1018, 1041, 1053, 1067, 1069, 1077, 1097, 1113, 1115, 1122, 1126, 1156, 1172, 1202, 1211, 1219, 1223, 1234, 1246, 1260, 1271, 1272, 1290, 1298, 1304, 1309, 1332, 1351, 1360, 1377, 1385, 1393, 1399, 1402, 1412, 1427, 1430, 1445, 1464, 1471, 1481, 1502, 1511, 1514, 1523, 1538, 1598, 1616, 1654, 2987, 2995, 3010, 3031, 3044, 3065, 3067, 3069, 3077, 3090, 3109, 3124, 3125, 3132, 3173, 3190, 3192, 3392, 3540
Zero-point energy: 9.282 eV
Entropy at 298.15 K (vibrations below 60 cm^-1 counted as 60): 573.0 J/(mol K)
Rotational constants (GHz): 0.670, 0.132, 0.123

**O[C@H](C[C@H](F)[C@H]1CCNC1)[C@@H]1Cc2c1cnc1cncnc21, C16H19FN4O**

41
O[C@H](C[C@H](F)[C@H]1CCNC1)[C@@H]1Cc2c1cnc1cncnc21
H -0.98 -0.36 -5.22
H 0.87 -1.65 -4.37
C 1.58 3.57 4.92
N 1.80 4.62 4.07
F -2.26 -2.90 -0.82
C 0.84 -0.70 3.07
H -0.44 -3.14 -2.82
N 1.35 2.32 4.60
C -0.57 -0.18 -4.22
C 1.13 0.56 1.39
C -1.92 -1.52 -2.70
C 1.79 4.34 2.79
H 1.64 -1.21 3.61
H 1.40 1.48 -0.58
C 1.56 3.03 2.29
C -1.84 -1.60 -1.19
H -2.62 0.34 -3.67
H -2.91 -1.89 -2.97
C 1.37 1.62 0.49
H 1.64 -1.58 1.16
H -1.44 0.59 -2.39
O -0.66 -2.72 1.44
N 1.58 2.84 0.94
H -0.11 -0.90 3.54
H 0.05 0.72 -4.26
C 1.34 2.03 3.27
C 0.84 -0.93 1.51
H -1.36 -3.14 0.94
H 1.59 3.82 5.97
H -0.14 -0.37 -0.90
C -0.84 -2.32 -3.43
C -0.48 -1.41 0.94
N 0.18 -1.32 -3.71
H -1.27 -0.75 1.32
H 1.97 5.14 2.09
H -2.57 -0.92 -0.75
H 0.24 -2.08 -0.97
C -1.72 -0.07 -3.21
H -1.26 -2.76 -4.34
C -0.48 -1.36 -0.58
C 1.12 0.75 2.74

Harmonic vibrations (cm^-1): 13, 27, 44, 66, 75, 85, 112, 135, 156, 180, 212, 226, 239, 258, 293, 326, 362, 389, 406, 413, 432, 448, 483, 489, 527, 539, 542, 562, 584, 636, 645, 682, 686, 730, 806, 821, 832, 851, 862, 865, 898, 905, 935, 942, 952, 959, 964, 970, 1014, 1022, 1033, 1042, 1057, 1068, 1069, 1093, 1106, 1118, 1120, 1134, 1160, 1163, 1196, 1210, 1214, 1220, 1231, 1246, 1256, 1264, 1269, 1277, 1292, 1305, 1311, 1314, 1329, 1336, 1366, 1380, 1383, 1394, 1400, 1402, 1421, 1430, 1447, 1455, 1460, 1471, 1484, 1505, 1508, 1520, 1536, 1596, 1615, 1654, 2952, 2967, 2976, 3039, 3060, 3065, 3076, 3080, 3082, 3095, 3099, 3114, 3122, 3139, 3163, 3172, 3193, 3540, 3820
Zero-point energy: 9.250 eV
Entropy at 298.15 K (vibrations below 60 cm^-1 counted as 60): 584.4 J/(mol K)
Rotational constants (GHz): 0.576, 0.134, 0.116

**O[C@H](C[C@H](F)[C@@H]1CCNC1)[C@H]1Cc2c1cnc1cncnc21, C16H19FN4O**

41
O[C@H](C[C@H](F)[C@@H]1CCNC1)[C@H]1Cc2c1cnc1cncnc21
C 1.75 -1.84 4.47
H -1.53 2.20 1.07
H -0.77 0.25 4.38
C 0.88 -1.87 2.27
F -1.50 2.82 -0.84
C 0.35 -1.91 0.86
N 3.64 -3.19 5.06
C -0.72 -0.86 1.35
C -0.05 -0.96 2.70
C 2.71 -2.32 5.39
N -1.23 2.69 -5.10
H -2.53 1.46 -2.88
C -0.44 1.46 -5.14
N 0.83 -0.92 4.89
H -2.28 0.30 -0.68
O -1.39 1.37 1.54
C -1.46 1.70 -2.93
H -0.75 -0.37 -1.26
H 0.61 1.73 -5.17
C -0.06 -0.48 4.03
C -1.29 3.03 -3.68
H -1.75 -1.23 1.32
H 0.19 0.34 -3.37
H -0.06 -2.87 0.53
H 0.40 0.82 0.66
N 2.80 -3.28 2.81
H -0.33 3.49 -3.39
C 3.63 -3.63 3.77
H -1.35 -0.20 -4.01
H 4.39 -4.34 3.52
H -0.67 0.89 -6.03
C -0.74 0.68 -3.83
C -1.20 0.47 -0.72
H 2.69 -1.95 6.41
C -0.65 0.51 0.70
C -0.92 1.72 -1.52
H 1.04 -1.54 0.10
H -2.17 2.50 -5.42
H -2.08 3.75 -3.48
H 0.15 1.93 -1.54
C 1.85 -2.37 3.16

Harmonic vibrations (cm^-1): 18, 24, 35, 47, 65, 74, 104, 124, 148, 175, 200, 219, 236, 249, 273, 279, 360, 385, 410, 431, 438, 456, 461, 493, 506, 541, 544, 549, 589, 647, 649, 676, 686, 726, 803, 813, 820, 840, 853, 855, 892, 901, 938, 945, 953, 956, 965, 971, 1014, 1017, 1031, 1037, 1065, 1069, 1078, 1097, 1103, 1114, 1129, 1139, 1148, 1164, 1191, 1206, 1218, 1226, 1236, 1247, 1255, 1273, 1290, 1295, 1301, 1304, 1313, 1319, 1335, 1339, 1354, 1372, 1378, 1383, 1398, 1401, 1429, 1432, 1457, 1466, 1470, 1471, 1482, 1499, 1501, 1512, 1519, 1598, 1616, 1657, 2961, 3026, 3028, 3036, 3044, 3048, 3056, 3064, 3071, 3090, 3101, 3124, 3125, 3132, 3175, 3190, 3193, 3507, 3820
Zero-point energy: 9.241 eV
Entropy at 298.15 K (vibrations below 60 cm^-1 counted as 60): 593.1 J/(mol K)
Rotational constants (GHz): 0.754, 0.102, 0.093

**O[C@H](C[C@@H](F)[C@H]1CCNC1)[C@H]1Cc2c1cnc1cncnc21, C16H19FN4O**

41
O[C@H](C[C@@H](F)[C@H]1CCNC1)[C@H]1Cc2c1cnc1cncnc21
C -1.39 -1.11 4.64
H 2.62 2.44 -2.69
H -0.66 0.54 -3.17
H -1.69 -1.68 6.70
H 0.02 -0.30 -4.55
C -4.04 -0.77 4.63
H 2.81 -0.94 0.26
C 0.69 -1.09 3.65
H 0.77 1.16 -1.28
F 2.67 0.52 -1.14
C 0.08 -0.64 2.46
H -1.74 -0.72 0.24
H 1.76 -1.26 3.72
H 2.19 -0.16 -3.60
N -3.44 -0.51 3.50
O 2.24 -1.64 0.59
C -1.24 -0.03 0.92
C 0.92 -1.33 0.15
H -0.15 -1.09 -1.70
C 2.06 2.01 -3.52
C -2.18 -1.35 5.79
H 0.89 0.68 0.92
H 1.46 -1.76 -1.87
C -1.27 -0.45 2.37
H 1.04 3.66 -4.23
N -3.48 -1.18 5.80
N 0.84 2.76 -3.80
H 0.54 1.77 -5.66
C 0.14 0.56 -3.91
N -0.04 -1.32 4.72
C 0.33 -0.24 1.02
C 1.52 0.60 -3.21
C 1.39 0.37 -1.72
C 0.07 1.89 -4.67
C 0.88 -1.01 -1.35
H -0.94 2.25 -4.80
H -1.56 0.99 0.71
H 2.73 1.95 -4.39
C -2.09 -0.68 3.49
H 0.35 -2.25 0.31
H -5.12 -0.64 4.66

Harmonic vibrations (cm^-1): 20, 28, 34, 58, 73, 84, 110, 133, 148, 182, 193, 232, 254, 271, 288, 330, 360, 392, 411, 432, 444, 454, 461, 475, 511, 540, 543, 560, 596, 627, 649, 674, 683, 737, 792, 821, 828, 850, 861, 892, 898, 915, 935, 943, 948, 964, 966, 967, 979, 1014, 1020, 1037, 1057, 1070, 1074, 1100, 1114, 1117, 1120, 1145, 1158, 1168, 1203, 1212, 1217, 1229, 1232, 1244, 1254, 1262, 1266, 1271, 1300, 1303, 1304, 1312, 1330, 1350, 1360, 1381, 1394, 1400, 1400, 1413, 1428, 1432, 1443, 1444, 1470, 1472, 1481, 1496, 1512, 1518, 1533, 1598, 1616, 1656, 2962, 2974, 3039, 3049, 3054, 3058, 3064, 3072, 3076, 3098, 3103, 3109, 3122, 3123, 3174, 3188, 3192, 3545, 3814
Zero-point energy: 9.255 eV
Entropy at 298.15 K (vibrations below 60 cm^-1 counted as 60): 586.2 J/(mol K)
Rotational constants (GHz): 0.697, 0.116, 0.105